## Calculated geometry (isolated molecules, Å, at the energy minimum)

29
C9H15NO4
C -1.102 -0.859 -0.253
H -1.854 -0.396 -0.899
C 0.714 0.503 -1.316
H -0.216 1.911 1.603
H 3.763 3.207 1.466
C -2.458 -4.220 -0.847
H -1.174 1.905 0.121
H 1.695 0.495 -1.779
H 0.968 -1.431 -0.423
H -3.251 -4.264 -0.105
H -2.814 -4.562 -1.812
H -1.879 0.036 1.553
O -2.042 -2.865 -1.049
O -1.511 -2.796 1.130
H 2.932 4.471 0.547
N 0.807 1.270 -0.087
O 2.809 2.186 -0.688
C 1.856 2.123 0.059
C -1.568 -2.259 0.054
H 0.017 0.998 -2.003
H -0.227 -0.547 1.677
C 0.222 -0.906 -1.025
H 0.095 -1.450 -1.960
H -1.621 -4.825 -0.508
H 2.617 4.296 2.296
C -0.417 1.355 0.695
C -0.931 -0.039 1.018
C 2.839 3.771 1.373
O 1.732 2.892 1.163

Structure: COC(=O)C1CCN(C(=O)OC)CC1

26
C8H15NO2
O -0.357 -2.610 1.088
H 1.319 -0.358 -0.709
H 1.224 -3.530 2.069
C -0.041 -1.341 1.405
C -0.551 -0.378 0.364
H 1.784 1.904 -0.679
H 0.515 1.299 1.168
H 1.615 2.345 -2.384
C -0.231 0.490 -1.963
H -0.891 3.043 0.070
H -0.283 -3.435 2.992
H -2.011 1.806 -0.487
H 1.078 3.462 -1.128
H -1.586 -0.659 0.142
C 0.141 -3.590 2.003
N -0.209 1.871 -1.502
C -0.960 2.006 -0.259
H -1.137 1.187 1.732
H 0.163 -1.536 -1.323
O 0.592 -1.046 2.387
C 0.261 -0.524 -0.930
H 0.363 0.422 -2.875
C -0.503 1.063 0.854
H -1.264 0.247 -2.227
C 1.137 2.410 -1.407
H -0.167 -4.548 1.601

Structure: COC(=O)C1CCN(C)CC1